Computed reaction enthalpies from bond strengths (gas phase, 298.15 K, bond dissociation enthalpies in kcal/mol, machine-learned potential, ±0.5 kcal/mol):

COC(=O)NCC(F)(F)F + hydrogen peroxide, OO -> COC(=O)O + ONCC(F)(F)F: ΔH -22.2 kcal/mol
  broken: C-N in COC(=O)NCC(F)(F)F 102.4, O-O in hydrogen peroxide, OO 50.1
  formed: C-O in COC(=O)O 111.9, N-O in ONCC(F)(F)F 62.8

CC(=O)N1CCC(Br)CC1 + chlorine, ClCl -> CC(=O)N1CCC(Br)C(Cl)C1 + hydrogen chloride, Cl: ΔH -30.4 kcal/mol
  broken: C-H in CC(=O)N1CCC(Br)CC1 97.4, Cl-Cl in chlorine, ClCl 57.8
  formed: C-Cl in CC(=O)N1CCC(Br)C(Cl)C1 82.6, H-Cl in hydrogen chloride, Cl 103.0

CP(C)CCCl + hydrogen, [H][H] -> hydrogen chloride, Cl + CCP(C)C: ΔH -15.4 kcal/mol
  broken: Cl-C in CP(C)CCCl 83.2, H-H in hydrogen, [H][H] 104.1
  formed: Cl-H in hydrogen chloride, Cl 103.0, C-H in CCP(C)C 99.7

CCC(=O)N(C)C[N+](=O)[O-] + hydrogen sulfide, S -> methanethiol, CS + CC(=O)N(C)C[N+](=O)[O-]: ΔH 4.6 kcal/mol
  broken: C-C in CCC(=O)N(C)C[N+](=O)[O-] 87.1, S-H in hydrogen sulfide, S 90.9
  formed: C-S in methanethiol, CS 74.4, C-H in CC(=O)N(C)C[N+](=O)[O-] 99.0